**Computed geometry (isolated molecules, Å, at the energy minimum)**

C[C@@H](c1nnn[nH]1)C1CCSCC1, C8H14N4S

Rotational constants (GHz): 1.517, 0.382, 0.333

27
C[C@@H](c1nnn[nH]1)C1CCSCC1
N 0.940 2.528 -3.119
H -0.979 -0.203 -1.661
H -2.603 -2.027 -1.368
S -2.287 -2.559 0.900
H -0.967 -2.620 -1.097
H 2.529 0.647 0.829
C 1.734 1.347 1.081
H -2.028 0.125 -0.279
N 1.713 1.500 -3.172
N 1.687 0.806 -2.001
H 2.112 2.356 0.927
C -1.226 -0.523 -0.646
C 0.003 -0.362 0.250
C -1.739 -1.954 -0.709
H 0.611 -0.691 2.294
C -0.288 -0.798 1.686
H 0.028 -2.913 1.387
N 0.393 2.512 -1.889
H 1.487 1.239 2.135
C 0.511 1.090 0.196
C -0.744 -2.248 1.780
H 0.803 -0.995 -0.150
H -1.058 -0.150 2.116
H -0.259 3.224 -1.613
H -0.927 -2.528 2.816
H -0.304 1.747 0.518
C 0.858 1.451 -1.211

C[C@@H](CCl)CN(C)C, C6H14ClN

Rotational constants (GHz): 2.303, 1.022, 0.855

22
C[C@@H](CCl)CN(C)C
N -0.898 0.866 0.290
H 0.773 2.124 0.126
H -0.079 0.401 -2.113
H 0.124 1.996 1.772
C 0.982 -0.563 -0.503
H -2.726 1.723 0.815
C -0.144 2.034 0.704
H 1.681 0.276 -0.429
C -2.158 0.815 1.010
C -0.144 -0.360 0.505
H -2.742 -0.038 0.668
H 0.277 -0.393 1.524
H -0.835 -1.199 0.414
C 0.468 -0.518 -1.932
H 1.283 -0.621 -2.643
C 1.746 -1.843 -0.195
H 2.170 -1.805 0.807
H -2.014 0.726 2.099
H 2.562 -1.990 -0.903
H -0.738 2.930 0.531
Cl -0.677 -1.851 -2.292
H 1.088 -2.709 -0.256

C[Si](C)(C)C[C@@H](F)CCl, C6H14ClFSi

Rotational constants (GHz): 1.804, 0.560, 0.501

23
C[Si](C)(C)C[C@@H](F)CCl
H -3.071 0.816 0.416
H -2.474 -0.788 -0.027
H -0.533 2.914 -0.919
C 1.820 -2.268 -1.365
H 0.701 0.601 2.460
C 0.697 -0.069 -0.722
Cl 3.477 -1.620 -1.379
F -0.248 -2.213 -0.325
Si -0.601 0.784 0.352
C -2.320 0.281 -0.167
H 1.637 0.481 -0.627
H -2.494 0.510 -1.220
H -0.423 -0.751 2.292
H 0.402 -0.003 -1.774
H -1.126 3.175 0.719
C 0.966 -1.511 -0.368
C -0.304 0.322 2.138
H -1.014 0.830 2.792
H 1.408 -1.593 0.627
H 1.415 -2.166 -2.368
H 0.599 2.957 0.432
C -0.394 2.626 0.125
H 1.881 -3.317 -1.093

O=C(/C=C\Cl)CCl, C4H4Cl2O

Rotational constants (GHz): 2.103, 1.460, 0.987

11
O=C(/C=C\Cl)CCl
H -0.631 -0.294 -2.397
O 1.629 -0.079 -1.489
H 0.473 0.496 2.717
H 1.927 -0.211 0.996
C 0.110 0.439 1.704
C 0.673 -0.077 -0.742
Cl -1.496 -1.685 -0.704
C -0.720 -0.206 -1.321
H -1.351 0.634 -1.048
C 0.909 0.027 0.717
Cl -1.521 0.954 1.568

Br[C@@H](CCOc1ccccc1)C1CC1, C12H15BrO

Rotational constants (GHz): 0.944, 0.232, 0.207

29
Br[C@@H](CCOc1ccccc1)C1CC1
C -1.925 -0.215 0.671
C -2.635 0.987 0.688
C 1.632 -0.892 0.342
C 0.187 -1.297 0.512
H -2.068 -2.364 0.802
C 3.569 1.584 -1.907
H 1.175 0.636 -1.104
H 4.538 1.639 -2.377
C -4.010 0.976 0.848
H 0.052 -1.825 1.460
H -4.502 -2.361 1.089
H 4.404 1.996 0.117
H 2.615 2.302 -0.033
H 2.266 -1.778 0.401
Br 1.649 -1.353 -2.483
C -3.984 -1.419 0.977
C 3.294 0.424 -1.003
H 4.093 -0.291 -0.858
H 2.747 1.937 -2.512
C -4.695 -0.229 0.995
H -2.088 1.912 0.575
H 1.909 -0.228 1.164
C 1.915 -0.145 -0.949
C 3.490 1.801 -0.421
H -4.550 1.912 0.860
C -2.598 -1.425 0.816
H -0.134 -1.949 -0.304
H -5.768 -0.236 1.121
O -0.578 -0.101 0.512

C=Cc1ccc2c(O)c[nH]c2c1, C10H9NO

Rotational constants (GHz): 2.567, 0.580, 0.473

21
C=Cc1ccc2c(O)c[nH]c2c1
C 0.843 1.539 -2.300
C 1.314 1.134 -3.484
O -0.958 -2.672 2.660
H 1.436 0.089 -3.734
N -0.887 0.855 2.292
H 0.134 -2.591 -0.272
H -1.515 -0.249 4.033
C -0.367 -0.899 0.992
H 1.591 1.854 -4.238
H 0.751 2.605 -2.123
C 0.474 -0.724 -1.247
H 0.823 -1.198 -2.153
H -1.032 1.790 2.620
C -0.830 -1.376 2.256
H -0.642 -3.242 1.956
C 0.086 -1.513 -0.186
C 0.426 0.690 -1.179
C -1.139 -0.293 3.027
C -0.417 0.509 1.056
C -0.025 1.307 -0.019
H -0.065 2.387 0.042